Vibrations (calculated, gas phase, harmonic):

CSc1oc(Br)cc1C, C6H7BrOS

Harmonic vibrations (cm^-1): 42, 94, 132, 142, 157, 181, 219, 250, 326, 357, 439, 518, 630, 658, 694, 720, 815, 949, 976, 988, 995, 1068, 1090, 1122, 1139, 1241, 1352, 1394, 1428, 1474, 1491, 1496, 1499, 1526, 1637, 3043, 3053, 3108, 3135, 3150, 3156, 3268
Zero-point energy: 306 kJ/mol
Entropy at 298.15 K (vibrations below 60 cm^-1 counted as 60): 425.2 J/(mol K)
Rotational constants (GHz): 1.868, 0.482, 0.402

O=C(CB(O)O)SCBr, C3H6BBrO3S

Harmonic vibrations (cm^-1): 24, 46, 61, 91, 175, 210, 253, 316, 356, 431, 478, 515, 564, 607, 611, 727, 753, 763, 807, 823, 878, 1034, 1040, 1101, 1142, 1159, 1225, 1265, 1374, 1417, 1443, 1467, 1721, 3036, 3113, 3117, 3197, 3747, 3850
Zero-point energy: 269 kJ/mol
Entropy at 298.15 K (vibrations below 60 cm^-1 counted as 60): 436.5 J/(mol K)
Rotational constants (GHz): 1.834, 0.407, 0.370

O=[N+]([O-])[C@H]1O[C@H]1C1CCC1, C6H9NO3

Harmonic vibrations (cm^-1): 38, 57, 108, 146, 187, 292, 346, 388, 467, 510, 630, 694, 748, 790, 810, 844, 891, 919, 939, 963, 976, 1010, 1054, 1115, 1125, 1152, 1202, 1210, 1246, 1262, 1264, 1277, 1282, 1294, 1332, 1371, 1404, 1484, 1492, 1493, 1522, 1625, 3055, 3059, 3076, 3108, 3123, 3128, 3130, 3143, 3202
Zero-point energy: 401 kJ/mol
Entropy at 298.15 K (vibrations below 60 cm^-1 counted as 60): 399.8 J/(mol K)
Rotational constants (GHz): 2.537, 0.866, 0.773

O=[N+]([O-])[C@H]1O[C@@H]1C1CCC1, C6H9NO3

Harmonic vibrations (cm^-1): 55, 73, 98, 149, 184, 236, 313, 397, 504, 566, 638, 722, 749, 784, 795, 829, 916, 938, 942, 958, 974, 993, 1060, 1106, 1131, 1146, 1172, 1210, 1249, 1257, 1263, 1267, 1281, 1286, 1326, 1388, 1401, 1475, 1484, 1493, 1520, 1628, 3064, 3066, 3071, 3074, 3125, 3131, 3143, 3148, 3209
Zero-point energy: 401 kJ/mol
Entropy at 298.15 K (vibrations below 60 cm^-1 counted as 60): 399.9 J/(mol K)
Rotational constants (GHz): 4.045, 0.675, 0.630

CC(C)(C)[C@H]1CCNCS1, C8H17NS

Harmonic vibrations (cm^-1): 44, 94, 183, 210, 236, 247, 261, 273, 307, 324, 360, 386, 402, 420, 447, 503, 553, 689, 709, 774, 806, 864, 886, 925, 951, 952, 962, 1006, 1008, 1035, 1052, 1067, 1119, 1166, 1179, 1202, 1258, 1263, 1284, 1295, 1309, 1323, 1359, 1385, 1394, 1402, 1406, 1432, 1471, 1473, 1486, 1491, 1493, 1494, 1504, 1510, 1515, 1526, 2994, 3026, 3027, 3029, 3031, 3036, 3051, 3082, 3091, 3099, 3103, 3106, 3115, 3118, 3121, 3124, 3513
Zero-point energy: 642 kJ/mol
Entropy at 298.15 K (vibrations below 60 cm^-1 counted as 60): 426.1 J/(mol K)
Rotational constants (GHz): 1.933, 0.824, 0.685